Torsional energies (computed, isolated molecules, the rest relaxed at each angle, atoms numbered as in the SMILES, hydrogens last, ±0.1 kcal/mol):

N#C/C=C/c1ccc(C#N)cc1

C3-C4-C5-C6 angle (degrees)	relative energy (kcal/mol)
0	0.0
30	0.3
60	2.3
90	3.9
120	2.3
150	0.3
180	0.0
210	0.3
240	2.3
270	3.9
300	2.3
330	0.3

CCC#CCc1ccccc1

C4-C5-C6-C7 angle (degrees)	relative energy (kcal/mol)
0	0.0
30	0.2
60	0.5
90	0.6
120	0.5
150	0.2
180	0.0
210	0.2
240	0.5
270	0.6
300	0.5
330	0.2